Calculated forces (±9 meV/Å), one bond to hydrogen stretched or pressed. Atoms in the order of the SMILES, hydrogens last

molecule,bond,relaxed length (Å),length (Å),"force on H, away from its neighbour (meV/Å)",energy above the relaxed shape (meV)
O=C(O)/C=N/OC(=O)Cc1ccc(Cl)cc1,C15–H23,1.079,1.186,-2807,167
C#C/C=C\O,C3–H7,1.077,1.185,-2847,170
OC/C=C\c1cccc([SiH3])c1,C6–H17,1.082,0.952,6645,380
C=C[C@@H](Cl)C[C@H](C=C)[N+](=O)[O-],C1–H12,1.082,1.408,-4774,1047